## Conformers, computed (isolated molecules, atoms numbered as in the SMILES, hydrogens last, ±0.004 eV)

### C[Si](C)(C)[C@](O)(c1nnns1)C(F)(F)Cl

| conformer | shape | ΔE (eV) |
| --- | --- | --- |
| 1 | C1-Si2-C5-O6 70°; Si2-C5-O6-H25 -130°; Si2-C5-C7-N8 109°; Si2-C5-C12-F13 63°; hydrogen bond O6-H···N8 2.07 Å | 0.000 |
| 2 | C1-Si2-C5-O6 70°; Si2-C5-O6-H25 60°; Si2-C5-C7-N8 -57°; Si2-C5-C12-F13 -61° | 0.057 |
| 3 | C1-Si2-C5-O6 67°; Si2-C5-O6-H25 -129°; Si2-C5-C7-N8 109°; Si2-C5-C12-F13 -57°; hydrogen bond O6-H···N8 2.03 Å | 0.077 |
| 4 | C1-Si2-C5-O6 -172°; Si2-C5-O6-H25 166°; Si2-C5-C7-N8 -59°; Si2-C5-C12-F13 -168° | 0.155 |
| 5 | C1-Si2-C5-O6 63°; Si2-C5-O6-H25 -36°; Si2-C5-C7-N8 -35°; Si2-C5-C12-F13 -172° | 0.219 |

### FC(F)(F)C[SiH2]OC(F)(F)F

| conformer | shape | ΔE (eV) |
| --- | --- | --- |
| 1 | F1-C2-C5-Si6 -63°; C2-C5-Si6-O7 166°; C5-Si6-O7-C8 82°; Si6-O7-C8-F9 81° | 0.000 |
| 2 | F1-C2-C5-Si6 63°; C2-C5-Si6-O7 180°; C5-Si6-O7-C8 80°; Si6-O7-C8-F9 -168° | 0.001 |
| 3 | F1-C2-C5-Si6 -59°; C2-C5-Si6-O7 67°; C5-Si6-O7-C8 73°; Si6-O7-C8-F9 -167° | 0.006 |
| 4 | F1-C2-C5-Si6 60°; C2-C5-Si6-O7 180°; C5-Si6-O7-C8 -179°; Si6-O7-C8-F9 61° | 0.013 |
| 5 | F1-C2-C5-Si6 -55°; C2-C5-Si6-O7 84°; C5-Si6-O7-C8 -168°; Si6-O7-C8-F9 81° | 0.019 |

### CC(=O)O[C@H]1CC[C@H]([S@](C)=O)C1

| conformer | shape | ΔE (eV) |
| --- | --- | --- |
| 1 | C1-C2-O4-C5 -180°; C2-O4-C5-C6 168°; C7-C8-S9-C10 67° | 0.000 |
| 2 | C1-C2-O4-C5 179°; C2-O4-C5-C6 82°; C7-C8-S9-C10 66° | 0.001 |
| 3 | C1-C2-O4-C5 -179°; C2-O4-C5-C6 82°; C7-C8-S9-C10 173° | 0.025 |
| 4 | C1-C2-O4-C5 -178°; C2-O4-C5-C6 170°; C7-C8-S9-C10 174° | 0.064 |
| 5 | C1-C2-O4-C5 -180°; C2-O4-C5-C6 82°; C7-C8-S9-C10 -57° | 0.085 |

### CC(=O)O[C@H]1CC[C@H]([S@@](C)=O)C1

| conformer | shape | ΔE (eV) |
| --- | --- | --- |
| 1 | C1-C2-O4-C5 -179°; C2-O4-C5-C6 169°; C7-C8-S9-C10 -179° | 0.000 |
| 2 | C1-C2-O4-C5 -180°; C2-O4-C5-C6 82°; C7-C8-S9-C10 180° | 0.010 |
| 3 | C1-C2-O4-C5 180°; C2-O4-C5-C6 82°; C7-C8-S9-C10 179° | 0.022 |
| 4 | C1-C2-O4-C5 179°; C2-O4-C5-C6 82°; C7-C8-S9-C10 74° | 0.065 |

### CC(=O)O[C@H]1CC[C@@H]([S@](C)=O)C1

| conformer | shape | ΔE (eV) |
| --- | --- | --- |
| 1 | C1-C2-O4-C5 171°; C2-O4-C5-C6 179°; C7-C8-S9-C10 -172° | 0.000 |
| 2 | C1-C2-O4-C5 -180°; C2-O4-C5-C6 170°; C7-C8-S9-C10 -180° | 0.053 |
| 3 | C1-C2-O4-C5 -179°; C2-O4-C5-C6 79°; C7-C8-S9-C10 -180° | 0.069 |
| 4 | C1-C2-O4-C5 -180°; C2-O4-C5-C6 81°; C7-C8-S9-C10 -177° | 0.085 |
| 5 | C1-C2-O4-C5 179°; C2-O4-C5-C6 78°; C7-C8-S9-C10 -71° | 0.116 |

### CC(C)(CCOC(=O)CC(N)=O)c1nc(OCO)nnc1[N+](=O)[O-]

| conformer | shape | ΔE (eV) |
| --- | --- | --- |
| 1 | C1-C2-C4-C5 -169°; C2-C4-C5-O6 -52°; C4-C5-O6-C7 -148°; C5-O6-C7-O8 -3°; O6-C7-C9-C10 -114°; hydrogen bond N11-H···O8 2.17 Å; hydrogen bond O18-H···N19 2.22 Å | 0.000 |
| 2 | C1-C2-C4-C5 178°; C2-C4-C5-O6 -73°; C4-C5-O6-C7 175°; C5-O6-C7-O8 3°; O6-C7-C9-C10 -143°; hydrogen bond N11-H···O8 2.02 Å; hydrogen bond O18-H···N19 2.24 Å | 0.030 |
| 3 | C1-C2-C4-C5 56°; C2-C4-C5-O6 143°; C4-C5-O6-C7 -81°; C5-O6-C7-O8 -2°; O6-C7-C9-C10 -129°; hydrogen bond N11-H···O8 2.06 Å; hydrogen bond O18-H···N19 2.19 Å | 0.062 |
| 4 | C1-C2-C4-C5 177°; C2-C4-C5-O6 179°; C4-C5-O6-C7 83°; C5-O6-C7-O8 -1°; O6-C7-C9-C10 143°; hydrogen bond N11-H···O8 2.01 Å; hydrogen bond O18-H···N19 2.20 Å | 0.131 |
| 5 | C1-C2-C4-C5 62°; C2-C4-C5-O6 178°; C4-C5-O6-C7 -178°; C5-O6-C7-O8 -1°; O6-C7-C9-C10 145°; hydrogen bond N11-H···O8 2.01 Å; hydrogen bond O18-H···N19 2.20 Å | 0.224 |